# Calculated bond dissociation enthalpy by substituent (gas phase, 298.15 K, machine-learned potential, ±2 kJ/mol)

substituent: molecule | product | bond dissociation enthalpy (kJ/mol)
carbamoyl: N#Cc1cccc2cc(C(N)=O)[nH]c12 | N#Cc1cccc2[c]c(C(N)=O)[nH]c12 + [H] | 500.2
tert-butyl: CC(C)(C)c1cc2cccc(C#N)c2[nH]1 | CC(C)(C)c1[c]c2cccc(C#N)c2[nH]1 + [H] | 501.1
phenyl: N#Cc1cccc2cc(-c3ccccc3)[nH]c12 | N#Cc1cccc2[c]c(-c3ccccc3)[nH]c12 + [H] | 502.2
cyclopropyl: N#Cc1cccc2cc(C3CC3)[nH]c12 | N#Cc1cccc2[c]c(C3CC3)[nH]c12 + [H] | 502.4
acetyl: CC(=O)c1cc2cccc(C#N)c2[nH]1 | CC(=O)c1[c]c2cccc(C#N)c2[nH]1 + [H] | 502.5
isopropyl: CC(C)c1cc2cccc(C#N)c2[nH]1 | CC(C)c1[c]c2cccc(C#N)c2[nH]1 + [H] | 502.6
ethyl: CCc1cc2cccc(C#N)c2[nH]1 | CCc1[c]c2cccc(C#N)c2[nH]1 + [H] | 502.8
benzyl: N#Cc1cccc2cc(Cc3ccccc3)[nH]c12 | N#Cc1cccc2[c]c(Cc3ccccc3)[nH]c12 + [H] | 502.8
aminomethyl: N#Cc1cccc2cc(CN)[nH]c12 | N#Cc1cccc2[c]c(CN)[nH]c12 + [H] | 502.8
methyl: Cc1cc2cccc(C#N)c2[nH]1 | Cc1[c]c2cccc(C#N)c2[nH]1 + [H] | 503.0
hydroxymethyl: N#Cc1cccc2cc(CO)[nH]c12 | N#Cc1cccc2[c]c(CO)[nH]c12 + [H] | 503.1
H: N#Cc1cccc2cc[nH]c12 | N#Cc1cccc2[c]c[nH]c12 + [H] | 503.4
vinyl: C=Cc1cc2cccc(C#N)c2[nH]1 | C=Cc1[c]c2cccc(C#N)c2[nH]1 + [H] | 503.6
methylthio: CSc1cc2cccc(C#N)c2[nH]1 | CSc1[c]c2cccc(C#N)c2[nH]1 + [H] | 503.7
dimethylamino: CN(C)c1cc2cccc(C#N)c2[nH]1 | CN(C)c1[c]c2cccc(C#N)c2[nH]1 + [H] | 503.7
formyl: N#Cc1cccc2cc(C=O)[nH]c12 | N#Cc1cccc2[c]c(C=O)[nH]c12 + [H] | 504.6
amino: N#Cc1cccc2cc(N)[nH]c12 | N#Cc1cccc2[c]c(N)[nH]c12 + [H] | 505.2
mercapto: N#Cc1cccc2cc(S)[nH]c12 | N#Cc1cccc2[c]c(S)[nH]c12 + [H] | 505.5
acetamido: CC(=O)Nc1cc2cccc(C#N)c2[nH]1 | CC(=O)Nc1[c]c2cccc(C#N)c2[nH]1 + [H] | 505.7
methoxy: COc1cc2cccc(C#N)c2[nH]1 | COc1[c]c2cccc(C#N)c2[nH]1 + [H] | 506.2
ethynyl: C#Cc1cc2cccc(C#N)c2[nH]1 | C#Cc1[c]c2cccc(C#N)c2[nH]1 + [H] | 506.2
methoxycarbonyl: COC(=O)c1cc2cccc(C#N)c2[nH]1 | COC(=O)c1[c]c2cccc(C#N)c2[nH]1 + [H] | 506.5
hydroxy: N#Cc1cccc2cc(O)[nH]c12 | N#Cc1cccc2[c]c(O)[nH]c12 + [H] | 506.7
carboxy: N#Cc1cccc2cc(C(=O)O)[nH]c12 | N#Cc1cccc2[c]c(C(=O)O)[nH]c12 + [H] | 507.0
trifluoromethyl: N#Cc1cccc2cc(C(F)(F)F)[nH]c12 | N#Cc1cccc2[c]c(C(F)(F)F)[nH]c12 + [H] | 507.2
bromo: N#Cc1cccc2cc(Br)[nH]c12 | N#Cc1cccc2[c]c(Br)[nH]c12 + [H] | 508.0
cyano: N#Cc1cc2cccc(C#N)c2[nH]1 | N#Cc1[c]c2cccc(C#N)c2[nH]1 + [H] | 508.0
acetoxy: CC(=O)Oc1cc2cccc(C#N)c2[nH]1 | CC(=O)Oc1[c]c2cccc(C#N)c2[nH]1 + [H] | 508.0
methylsulfonyl: CS(=O)(=O)c1cc2cccc(C#N)c2[nH]1 | CS(=O)(=O)c1[c]c2cccc(C#N)c2[nH]1 + [H] | 508.5
chloro: N#Cc1cccc2cc(Cl)[nH]c12 | N#Cc1cccc2[c]c(Cl)[nH]c12 + [H] | 508.7
fluoro: N#Cc1cccc2cc(F)[nH]c12 | N#Cc1cccc2[c]c(F)[nH]c12 + [H] | 511.0
nitro: N#Cc1cccc2cc([N+](=O)[O-])[nH]c12 | N#Cc1cccc2[c]c([N+](=O)[O-])[nH]c12 + [H] | 512.3

hydroxy: O=C(O)C(CO)c1ccco1 | O=[C]C(CO)c1ccco1 + [OH] | 454.3
methyl: CCC(C(=O)O)c1ccco1 | CCC([C]=O)c1ccco1 + [OH] | 455.9
4-pyridyl: O=C(O)C(Cc1ccncc1)c1ccco1 | O=[C]C(Cc1ccncc1)c1ccco1 + [OH] | 456.2
H: CC(C(=O)O)c1ccco1 | CC([C]=O)c1ccco1 + [OH] | 456.2
carboxymethyl: O=C(O)CCC(C(=O)O)c1ccco1 | O=[C]C(CCC(=O)O)c1ccco1 + [OH] | 457.8
bromo: O=C(O)C(CBr)c1ccco1 | O=[C]C(CBr)c1ccco1 + [OH] | 458.0
nitro: O=C(O)C(C[N+](=O)[O-])c1ccco1 | O=[C]C(C[N+](=O)[O-])c1ccco1 + [OH] | 460.9

bromo: CC(C)CCCBr | CC(C)C[CH]CBr + [H] | 398.9
methylsulfonyl: CC(C)CCCS(C)(=O)=O | CC(C)C[CH]CS(C)(=O)=O + [H] | 405.6
methylthio: CSCCCC(C)C | CSC[CH]CC(C)C + [H] | 407.3
benzyl: CC(C)CCCCc1ccccc1 | CC(C)C[CH]CCc1ccccc1 + [H] | 407.6
chloro: CC(C)CCCCl | CC(C)C[CH]CCl + [H] | 408.5
mercapto: CC(C)CCCS | CC(C)C[CH]CS + [H] | 408.7
dimethylamino: CC(C)CCCN(C)C | CC(C)C[CH]CN(C)C + [H] | 409.7
tert-butyl: CC(C)CCCC(C)(C)C | CC(C)C[CH]CC(C)(C)C + [H] | 409.9
isopropyl: CC(C)CCCC(C)C | CC(C)C[CH]CC(C)C + [H] | 410.2
H: CCCC(C)C | C[CH]CC(C)C + [H] | 410.8
aminomethyl: CC(C)CCCCN | CC(C)C[CH]CCN + [H] | 412.0
carboxymethyl: CC(C)CCCCC(=O)O | CC(C)C[CH]CCC(=O)O + [H] | 412.2
cyclopropyl: CC(C)CCCC1CC1 | CC(C)C[CH]CC1CC1 + [H] | 412.3
allyl: C=CCCCCC(C)C | C=CCC[CH]CC(C)C + [H] | 412.3
methyl: CCCCC(C)C | CC[CH]CC(C)C + [H] | 412.4
phenyl: CC(C)CCCc1ccccc1 | CC(C)C[CH]Cc1ccccc1 + [H] | 412.5
vinyl: C=CCCCC(C)C | C=CC[CH]CC(C)C + [H] | 412.5
acetamido: CC(=O)NCCCC(C)C | CC(=O)NC[CH]CC(C)C + [H] | 412.7
hydroxymethyl: CC(C)CCCCO | CC(C)C[CH]CCO + [H] | 412.9
acetyl: CC(=O)CCCC(C)C | CC(=O)C[CH]CC(C)C + [H] | 413.0
acetoxy: CC(=O)OCCCC(C)C | CC(=O)OC[CH]CC(C)C + [H] | 413.2
ethyl: CCCCCC(C)C | CCC[CH]CC(C)C + [H] | 413.2
amino: CC(C)CCCN | CC(C)C[CH]CN + [H] | 413.3
carbamoyl: CC(C)CCCC(N)=O | CC(C)C[CH]CC(N)=O + [H] | 413.5
hydroxy: CC(C)CCCO | CC(C)C[CH]CO + [H] | 413.5
formyl: CC(C)CCCC=O | CC(C)C[CH]CC=O + [H] | 413.6
carboxy: CC(C)CCCC(=O)O | CC(C)C[CH]CC(=O)O + [H] | 413.7
nitro: CC(C)CCC[N+](=O)[O-] | CC(C)C[CH]C[N+](=O)[O-] + [H] | 414.0
methoxycarbonyl: COC(=O)CCCC(C)C | COC(=O)C[CH]CC(C)C + [H] | 414.7
2-oxopropyl: CC(=O)CCCCC(C)C | CC(=O)CC[CH]CC(C)C + [H] | 414.8
fluoro: CC(C)CCCF | CC(C)C[CH]CF + [H] | 415.8
methoxy: COCCCC(C)C | COC[CH]CC(C)C + [H] | 416.2
cyano: CC(C)CCCC#N | CC(C)C[CH]CC#N + [H] | 416.7
trifluoromethyl: CC(C)CCCC(F)(F)F | CC(C)C[CH]CC(F)(F)F + [H] | 416.8
ethynyl: C#CCCCC(C)C | C#CC[CH]CC(C)C + [H] | 417.3